Geometry, calculated (gas phase, Å, at the energy minimum):

22
C6H10O5Si
O -0.474 0.538 2.070
C -0.282 -1.572 0.244
H -0.135 -1.760 1.305
H -0.783 -3.625 -0.176
C -0.265 1.224 1.108
H -0.952 2.863 -0.056
O -0.926 -1.626 -2.467
C -0.120 -2.849 -0.558
O -0.176 -3.717 -2.753
H 1.390 3.462 2.660
C 0.737 -0.550 -0.186
O 1.761 -0.802 -0.741
O 0.424 0.793 0.004
H 0.896 -3.234 -0.493
H 1.889 3.616 0.304
C -0.453 -2.632 -2.008
Si 0.850 3.792 1.329
H -0.422 -3.496 -3.660
H -1.281 -1.157 0.128
H -1.419 2.889 1.665
C -0.620 2.662 0.961
H 0.360 5.182 1.319

Structure: O=C(O)CCC(=O)OC(=O)C[SiH3]